Computed conformers (isolated molecules, atoms numbered as in the SMILES, hydrogens last, ±0.4 kJ/mol):

**CC(=O)N[C@H](N)C(=O)NCN(C)C**

conformer,shape,ΔE (kJ/mol)
1,C1-C2-N4-C5 -170°; C2-N4-C5-N6 -70°; N4-C5-N6-H19 66°; N4-C5-C7-O8 -22°; C5-C7-N9-C10 176°,0.00
2,C1-C2-N4-C5 -170°; C2-N4-C5-N6 -71°; N4-C5-N6-H19 66°; N4-C5-C7-O8 -22°; C5-C7-N9-C10 176°,0.70
3,C1-C2-N4-C5 -172°; C2-N4-C5-N6 -69°; N4-C5-N6-H19 66°; N4-C5-C7-O8 -23°; C5-C7-N9-C10 174°,3.87
4,C1-C2-N4-C5 170°; C2-N4-C5-N6 -154°; N4-C5-N6-H19 -123°; N4-C5-C7-O8 118°; C5-C7-N9-C10 180°; hydrogen bond N6-H···O8 2.08 Å; hydrogen bond N9-H···O3 1.95 Å,9.41
5,C1-C2-N4-C5 -169°; C2-N4-C5-N6 -67°; N4-C5-N6-H19 157°; N4-C5-C7-O8 -57°; C5-C7-N9-C10 -179°; hydrogen bond N6-H···O3 2.21 Å; hydrogen bond N9-H···N6 2.12 Å,20.86

**CC(=O)CC(O)(O)c1ccncc1**

conformer,shape,ΔE (kJ/mol)
1,C1-C2-C4-C5 -131°; C2-C4-C5-O6 -61°; C4-C5-O6-H19 42°; C4-C5-O7-H20 -171°; C4-C5-C8-C9 98°; hydrogen bond O6-H···O3 1.89 Å,0.00
2,C1-C2-C4-C5 123°; C2-C4-C5-O6 -58°; C4-C5-O6-H19 171°; C4-C5-O7-H20 -40°; C4-C5-C8-C9 -101°; hydrogen bond O7-H···O3 1.91 Å,0.09
3,C1-C2-C4-C5 180°; C2-C4-C5-O6 62°; C4-C5-O6-H19 -61°; C4-C5-O7-H20 61°; C4-C5-C8-C9 -89°; hydrogen bond O6-H···O3 2.15 Å; hydrogen bond O7-H···O3 2.16 Å,7.61
4,C1-C2-C4-C5 -145°; C2-C4-C5-O6 -59°; C4-C5-O6-H19 43°; C4-C5-O7-H20 172°; C4-C5-C8-C9 -109°; hydrogen bond O6-H···O3 1.90 Å,10.82